Calculated positions (nm) and forces (kJ/mol/nm, ±9), a distorted molecule. Atoms in the order of the SMILES, hydrogens last

# C=C(C)[C@H](C)Cl

Energy above the relaxed shape: 52.8 kJ/mol

atom x y z Fx Fy Fz
C1 0.0093 -0.1387 0.1418 -613 1423 -946
C2 -0.0074 -0.0250 0.0652 337 -1889 405
C3 0.0313 0.1138 0.1084 1775 -1412 2508
C4 -0.0650 -0.0414 -0.0755 1603 2495 1334
C5 0.0289 0.0196 -0.1779 -342 694 -2168
Cl6 -0.2175 0.0497 -0.0792 -618 4 -185
H7 -0.0216 -0.2365 0.0978 347 853 718
H8 0.0418 -0.1290 0.2472 -55 -340 -859
H9 -0.0535 0.1749 0.1126 -1045 1166 -432
H10 0.1170 0.1575 0.0538 -685 -198 97
H11 0.0636 0.1057 0.2197 -278 145 -1721
H12 -0.0852 -0.1420 -0.0908 -451 -1647 -573
H13 0.0499 0.1298 -0.1680 -793 -1011 140
H14 0.1276 -0.0227 -0.1764 384 -663 259
H15 -0.0108 0.0013 -0.2840 432 379 1422